**Calculated conformers (isolated molecules, atoms numbered as in the SMILES, hydrogens last, ±0.004 eV)**

**CN[C@@H]1OC[C@](C=O)(NC(C)=O)CC[C@@H]1Sc1ccnc(Cl)n1**

| conformer | shape | energy above the lowest (eV) |
| --- | --- | --- |
| 1 | C1-N2-C3-O4 -55°; C5-C6-C7-O8 -118°; C5-C6-N9-C10 -65°; C6-N9-C10-C11 180°; C14-C15-S16-C17 78° | 0.000 |
| 2 | C1-N2-C3-O4 -70°; C5-C6-C7-O8 -117°; C5-C6-N9-C10 -70°; C6-N9-C10-C11 179°; C14-C15-S16-C17 159° | 0.104 |
| 3 | C1-N2-C3-O4 -68°; C5-C6-C7-O8 -146°; C5-C6-N9-C10 62°; C6-N9-C10-C11 165°; C14-C15-S16-C17 157° | 0.265 |
| 4 | C1-N2-C3-O4 -60°; C5-C6-C7-O8 86°; C5-C6-N9-C10 167°; C6-N9-C10-C11 177°; C14-C15-S16-C17 -79° | 0.267 |
| 5 | C1-N2-C3-O4 -69°; C5-C6-C7-O8 112°; C5-C6-N9-C10 52°; C6-N9-C10-C11 175°; C14-C15-S16-C17 77° | 0.334 |

**C=CCCOC(=O)Cc1ccc(Cl)cc1**

| conformer | shape | energy above the lowest (eV) |
| --- | --- | --- |
| 1 | C1-C2-C3-C4 116°; C2-C3-C4-O5 -59°; C3-C4-O5-C6 -78°; C4-O5-C6-O7 -6°; O5-C6-C8-C9 -82° | 0.000 |
| 2 | C1-C2-C3-C4 -122°; C2-C3-C4-O5 -63°; C3-C4-O5-C6 168°; C4-O5-C6-O7 4°; O5-C6-C8-C9 71° | 0.056 |
| 3 | C1-C2-C3-C4 112°; C2-C3-C4-O5 173°; C3-C4-O5-C6 80°; C4-O5-C6-O7 4°; O5-C6-C8-C9 84° | 0.056 |
| 4 | C1-C2-C3-C4 -2°; C2-C3-C4-O5 66°; C3-C4-O5-C6 81°; C4-O5-C6-O7 5°; O5-C6-C8-C9 85° | 0.064 |

**C[C@@H]1C[C@@H](OC(=O)[C@@H]2C[C@@](C)(C=O)CC[C@H]2Br)C[C@H]1Br**

| conformer | shape | energy above the lowest (eV) |
| --- | --- | --- |
| 1 | C3-C4-O5-C6 -174°; C4-O5-C6-O7 4°; O5-C6-C8-C9 -118°; C9-C10-C12-O13 135°; C6 on C8 equatorial; C11 on C10 equatorial; C12 on C10 axial; Br17 on C16 equatorial | 0.000 |
| 2 | C3-C4-O5-C6 -174°; C4-O5-C6-O7 4°; O5-C6-C8-C9 -118°; C9-C10-C12-O13 134°; C6 on C8 equatorial; C11 on C10 equatorial; C12 on C10 axial; Br17 on C16 equatorial | 0.001 |
| 3 | C3-C4-O5-C6 -169°; C4-O5-C6-O7 0°; O5-C6-C8-C9 80°; C9-C10-C12-O13 135°; C6 on C8 equatorial; C11 on C10 equatorial; C12 on C10 axial; Br17 on C16 equatorial | 0.019 |
| 4 | C3-C4-O5-C6 -78°; C4-O5-C6-O7 1°; O5-C6-C8-C9 -103°; C9-C10-C12-O13 -10°; C6 on C8 equatorial; C11 on C10 equatorial; C12 on C10 axial; Br17 on C16 equatorial | 0.021 |
| 5 | C3-C4-O5-C6 -171°; C4-O5-C6-O7 3°; O5-C6-C8-C9 -116°; C9-C10-C12-O13 -10°; C6 on C8 equatorial; C11 on C10 equatorial; C12 on C10 axial; Br17 on C16 equatorial | 0.049 |

**C[C@@H]1C[C@@H](OC(=O)[C@H]2C[C@](C)(C=O)CC[C@@H]2Br)C[C@H]1Br**

| conformer | shape | energy above the lowest (eV) |
| --- | --- | --- |
| 1 | C3-C4-O5-C6 -79°; C4-O5-C6-O7 -4°; O5-C6-C8-C9 115°; C9-C10-C12-O13 -135°; C6 on C8 equatorial; C11 on C10 equatorial; C12 on C10 axial; Br17 on C16 equatorial | 0.000 |
| 2 | C3-C4-O5-C6 -170°; C4-O5-C6-O7 -1°; O5-C6-C8-C9 109°; C9-C10-C12-O13 9°; C6 on C8 equatorial; C11 on C10 equatorial; C12 on C10 axial; Br17 on C16 equatorial | 0.003 |
| 3 | C3-C4-O5-C6 -171°; C4-O5-C6-O7 -1°; O5-C6-C8-C9 107°; C9-C10-C12-O13 9°; C6 on C8 equatorial; C11 on C10 equatorial; C12 on C10 axial; Br17 on C16 equatorial | 0.004 |
| 4 | C3-C4-O5-C6 -172°; C4-O5-C6-O7 4°; O5-C6-C8-C9 101°; C9-C10-C12-O13 -133°; C6 on C8 equatorial; C11 on C10 equatorial; C12 on C10 axial; Br17 on C16 equatorial | 0.005 |
| 5 | C3-C4-O5-C6 -81°; C4-O5-C6-O7 1°; O5-C6-C8-C9 -76°; C9-C10-C12-O13 -135°; C6 on C8 equatorial; C11 on C10 equatorial; C12 on C10 axial; Br17 on C16 equatorial | 0.050 |